Calculated effects of one substituent (gas phase, 298.15 K, machine-learned potential, ±0.02 eV):

**Bond dissociation enthalpy**

| substituent | molecule | product | bond dissociation enthalpy (eV) |
| --- | --- | --- | --- |
| trifluoromethyl | O=C(NCBr)NCC(F)(F)F | O=[C]NCC(F)(F)F + [NH]CBr | 4.158 |
| acetamido | CC(=O)NCNC(=O)NCBr | CC(=O)NCN[C]=O + [NH]CBr | 4.198 |
| phenyl | O=C(NCBr)NCc1ccccc1 | O=[C]NCc1ccccc1 + [NH]CBr | 4.126 |
| acetyl | CC(=O)CNC(=O)NCBr | CC(=O)CN[C]=O + [NH]CBr | 4.152 |
| H | CNC(=O)NCBr | CN[C]=O + [NH]CBr | 4.113 |
| methyl | CCNC(=O)NCBr | CCN[C]=O + [NH]CBr | 4.118 |
| ethynyl | C#CCNC(=O)NCBr | C#CCN[C]=O + [NH]CBr | 4.122 |
| chloro | O=C(NCCl)NCBr | O=[C]NCCl + [NH]CBr | 4.162 |
| bromo | O=C(NCBr)NCBr | O=[C]NCBr + [NH]CBr | 4.191 |
| isopropyl | CC(C)CNC(=O)NCBr | CC(C)CN[C]=O + [NH]CBr | 4.133 |
| mercapto | O=C(NCS)NCBr | O=[C]NCS + [NH]CBr | 4.175 |
| hydroxymethyl | O=C(NCBr)NCCO | O=[C]NCCO + [NH]CBr | 4.132 |

| substituent | molecule | product | bond dissociation enthalpy (eV) |
| --- | --- | --- | --- |
| methoxy | COC1CN(NC(C)=O)CCO1 | COC1CN(NC(C)=O)C[CH]O1 + [H] | 4.211 |
| vinyl | C=CC1CN(NC(C)=O)CCO1 | C=CC1CN(NC(C)=O)C[CH]O1 + [H] | 4.276 |
| tert-butyl | CC(=O)NN1CCOC(C(C)(C)C)C1 | CC(=O)NN1C[CH]OC(C(C)(C)C)C1 + [H] | 4.215 |
| dimethylamino | CC(=O)NN1CCOC(N(C)C)C1 | CC(=O)NN1C[CH]OC(N(C)C)C1 + [H] | 4.201 |
| benzyl | CC(=O)NN1CCOC(Cc2ccccc2)C1 | CC(=O)NN1C[CH]OC(Cc2ccccc2)C1 + [H] | 4.208 |
| trifluoromethyl | CC(=O)NN1CCOC(C(F)(F)F)C1 | CC(=O)NN1C[CH]OC(C(F)(F)F)C1 + [H] | 4.239 |
| cyclopropyl | CC(=O)NN1CCOC(C2CC2)C1 | CC(=O)NN1C[CH]OC(C2CC2)C1 + [H] | 4.245 |
| H | CC(=O)NN1CCOCC1 | CC(=O)NN1C[CH]OCC1 + [H] | 4.253 |
| bromo | CC(=O)NN1CCOC(Br)C1 | CC(=O)NN1C[CH]OC(Br)C1 + [H] | 4.296 |
| methylsulfonyl | CC(=O)NN1CCOC(S(C)(=O)=O)C1 | CC(=O)NN1C[CH]OC(S(C)(=O)=O)C1 + [H] | 4.258 |
| isopropyl | CC(=O)NN1CCOC(C(C)C)C1 | CC(=O)NN1C[CH]OC(C(C)C)C1 + [H] | 4.216 |
| formyl | CC(=O)NN1CCOC(C=O)C1 | CC(=O)NN1C[CH]OC(C=O)C1 + [H] | 4.236 |

**Proton affinity**

| substituent | molecule | product | proton affinity (eV) |
| --- | --- | --- | --- |
| methyl | CCNC(=O)C(N)NC(C)=O | CCNC(=[OH+])C(N)NC(C)=O | 9.699 |
| methylthio | CSCNC(=O)C(N)NC(C)=O | CSCNC(=[OH+])C(N)NC(C)=O | 9.557 |
| carbamoyl | CC(=O)NC(N)C(=O)NCC(N)=O | CC(=O)NC(N)C(=[OH+])NCC(N)=O | 9.677 |
| acetamido | CC(=O)NCNC(=O)C(N)NC(C)=O | CC(=O)NCNC(=[OH+])C(N)NC(C)=O | 9.868 |
| methylsulfonyl | CC(=O)NC(N)C(=O)NCS(C)(=O)=O | CC(=O)NC(N)C(=[OH+])NCS(C)(=O)=O | 9.457 |
| amino | CC(=O)NC(N)C(=O)NCN | CC(=O)NC(N)C(=[OH+])NCN | 9.672 |
| isopropyl | CC(=O)NC(N)C(=O)NCC(C)C | CC(=O)NC(N)C(=[OH+])NCC(C)C | 9.725 |
| benzyl | CC(=O)NC(N)C(=O)NCCc1ccccc1 | CC(=O)NC(N)C(=[OH+])NCCc1ccccc1 | 9.715 |
| methoxy | COCNC(=O)C(N)NC(C)=O | COCNC(=[OH+])C(N)NC(C)=O | 9.542 |
| cyclopropyl | CC(=O)NC(N)C(=O)NCC1CC1 | CC(=O)NC(N)C(=[OH+])NCC1CC1 | 9.737 |
| chloro | CC(=O)NC(N)C(=O)NCCl | CC(=O)NC(N)C(=[OH+])NCCl | 9.384 |
| dimethylamino | CC(=O)NC(N)C(=O)NCN(C)C | CC(=O)NC(N)C(=[OH+])NCN(C)C | 9.645 |